A relaxed molecule: calculated positions (Å); atoms in the order of the SMILES, hydrogens last

atom,x (Å),y (Å),z (Å)
N1,-1.04,1.80,1.98
C2,-0.78,0.94,1.25
C3,-0.55,-0.08,0.23
C4,0.92,-0.13,-0.20
C5,1.81,-0.68,0.88
O6,1.44,-1.24,1.87
O7,3.11,-0.47,0.59
B8,-1.54,0.15,-1.00
O9,-1.33,-0.62,-2.09
O10,-2.56,1.04,-0.98
H11,-0.80,-1.05,0.68
H12,1.02,-0.77,-1.07
H13,1.28,0.86,-0.50
H14,3.62,-0.87,1.31
H15,-1.98,-0.45,-2.79
H16,-2.61,1.57,-0.17

Bonds of each atom but hydrogen, with their lengths:
N1: C2 1.16
C2: N1 1.16, C3 1.46
C3: C2 1.46, C4 1.53, B8 1.60, H11 1.10
C4: C3 1.53, C5 1.50, H12 1.08, H13 1.10
C5: C4 1.50, O6 1.20, O7 1.35
O6: C5 1.20
O7: C5 1.35, H14 0.97
B8: C3 1.60, O9 1.35, O10 1.35
O9: B8 1.35, H15 0.97
O10: B8 1.35, H16 0.97

Double bond: C5=O6
Triple bond: N1#C2

C3 [C@H]: H11, C4, B8 anticlockwise seen from C2

SMILES: N#C[C@H](CC(=O)O)B(O)O